# Conformers of C[C@H]1C[C@H](Sc2ccnnc2)C[C@H]2N[C@@H](O)N(C)[C@]2(Cl)[C@H]1C(F)F (computed, gas phase, atoms numbered as in the SMILES, hydrogens last, from a machine-learned potential, ±0.1 kcal/mol)

| conformer | shape | relative energy (kcal/mol) |
| --- | --- | --- |
| 1 | C3-C4-S5-C6 58°; C4-S5-C6-C7 -154°; N14-C15-O16-H40 43°; C19-C21-C22-F23 97° | 0.00 |
| 2 | C3-C4-S5-C6 66°; C4-S5-C6-C7 18°; N14-C15-O16-H40 43°; C19-C21-C22-F23 -43° | 3.13 |
| 3 | C3-C4-S5-C6 163°; C4-S5-C6-C7 172°; N14-C15-O16-H40 43°; C19-C21-C22-F23 -43° | 3.56 |
| 4 | C3-C4-S5-C6 72°; C4-S5-C6-C7 19°; N14-C15-O16-H40 65°; C19-C21-C22-F23 -178° | 4.73 |
| 5 | C3-C4-S5-C6 166°; C4-S5-C6-C7 -16°; N14-C15-O16-H40 64°; C19-C21-C22-F23 -177° | 4.90 |